Geometry (computed, isolated molecules, Å, at the energy minimum):

NC(=O)[C@@H](F)CCC(=O)O, C5H8FNO3:

Rotational constants (GHz): 2.376, 0.788, 0.678

18
NC(=O)[C@@H](F)CCC(=O)O C5H8FNO3
N -0.9178 1.9536 2.0468
C -0.0901 1.1589 1.3381
O 1.0358 1.4742 0.9964
C -0.6596 -0.1875 0.9335
F -1.8746 -0.3977 1.5891
C -0.9252 -0.2850 -0.5601
C 0.3152 -0.1852 -1.4335
C 1.2546 -1.3425 -1.2508
O 1.0759 -2.2908 -0.5297
O 2.3540 -1.2104 -2.0154
H -0.5643 2.8329 2.3756
H -1.7960 1.6023 2.3779
H 0.0285 -0.9648 1.2573
H -1.6255 0.5045 -0.8356
H -1.4183 -1.2421 -0.7256
H 0.8741 0.7283 -1.2383
H 0.0299 -0.1645 -2.4861
H 2.9034 -1.9842 -1.8395

NC(=O)[C@@H](F)Cc1ccc(C(F)(F)F)cc1, C10H9F4NO:

Rotational constants (GHz): 1.114, 0.258, 0.247

25
NC(=O)[C@@H](F)Cc1ccc(C(F)(F)F)cc1 C10H9F4NO
N 2.7325 -0.7767 -1.1003
C 2.4674 0.5386 -1.1979
O 3.0214 1.4095 -0.5535
C 1.3843 0.9196 -2.1955
F 0.8981 -0.2161 -2.8413
C 0.2351 1.6433 -1.5109
C -0.3922 0.8231 -0.4170
C 0.0584 0.9393 0.8984
C -0.4930 0.1595 1.9062
C -1.5036 -0.7455 1.6021
C -2.0639 -1.6214 2.6816
F -3.3207 -1.9976 2.4231
F -2.0663 -1.0107 3.8715
F -1.3456 -2.7464 2.8271
C -1.9633 -0.8726 0.2964
C -1.4070 -0.0886 -0.7057
H 3.4048 -1.0817 -0.4211
H 2.2006 -1.4438 -1.6258
H 1.8361 1.5550 -2.9565
H 0.6379 2.5711 -1.1075
H -0.5015 1.8934 -2.2741
H 0.8486 1.6407 1.1298
H -0.1475 0.2616 2.9246
H -2.7552 -1.5706 0.0676
H -1.7656 -0.1831 -1.7215

NC(=O)C[C@@H](F)C1CC1, C6H10FNO:

Rotational constants (GHz): 2.526, 1.134, 0.936

19
NC(=O)C[C@@H](F)C1CC1 C6H10FNO
N -0.0021 0.3777 2.6803
C 0.8967 0.7821 1.7444
O 1.3327 1.9165 1.6992
C 1.3448 -0.2951 0.7728
C 0.2187 -0.8908 -0.0548
F -0.5860 -1.6755 0.7953
C -0.6313 0.1223 -0.7431
C -0.2260 0.5424 -2.1286
C -1.4493 -0.3038 -1.9261
H -0.3968 1.0836 3.2747
H -0.4761 -0.5006 2.5757
H 1.8393 -1.0979 1.3209
H 2.0676 0.1665 0.1043
H 0.6346 -1.5830 -0.7894
H -1.0454 0.8898 -0.1032
H -0.3552 1.5801 -2.3908
H 0.6456 0.0704 -2.5584
H -2.4147 0.1582 -2.0582
H -1.3972 -1.3429 -2.2150

NC(=O)C[C@@H](F)C1CCC1, C7H12FNO:

Rotational constants (GHz): 2.070, 0.907, 0.743

22
NC(=O)C[C@@H](F)C1CCC1 C7H12FNO
N 1.2095 -2.5585 1.1265
C 0.2661 -1.7160 1.6270
O -0.8404 -2.0918 1.9647
C 0.7045 -0.2698 1.7601
C 0.9896 0.4038 0.4292
F 2.1693 -0.1456 -0.1084
C -0.1139 0.2592 -0.5779
C -1.4477 0.9750 -0.2645
C -1.5529 1.3255 -1.7657
C -0.0334 1.0735 -1.8865
H 0.9167 -3.4941 0.9093
H 2.0085 -2.1787 0.6520
H -0.1035 0.2599 2.2597
H 1.5986 -0.2075 2.3812
H 1.2051 1.4610 0.5974
H -0.2873 -0.7977 -0.7882
H -2.2381 0.3857 0.1925
H -1.2743 1.8698 0.3360
H -1.9259 2.3116 -2.0300
H -2.1234 0.5724 -2.3059
H 0.3377 0.5707 -2.7755
H 0.5352 1.9915 -1.7330

NC(=O)C[C@@H](F)Cc1ccccc1, C10H12FNO:

Rotational constants (GHz): 1.513, 0.492, 0.398

25
NC(=O)C[C@@H](F)Cc1ccccc1 C10H12FNO
N 3.4950 -1.1888 0.0480
C 2.2981 -1.1716 0.6900
O 1.7116 -2.1895 1.0103
C 1.7552 0.2107 1.0038
C 1.3810 1.0137 -0.2299
F 2.5607 1.3201 -0.9319
C 0.4319 0.3114 -1.1853
C -0.9530 0.1935 -0.6038
C -1.8661 1.2366 -0.7609
C -3.1383 1.1576 -0.2057
C -3.5119 0.0290 0.5157
C -2.6073 -1.0143 0.6792
C -1.3341 -0.9336 0.1246
H 3.8336 -0.3537 -0.3933
H 3.8286 -2.0793 -0.2744
H 2.4947 0.7768 1.5710
H 0.8708 0.0780 1.6222
H 0.9572 1.9705 0.0773
H 0.4016 0.8974 -2.1040
H 0.8294 -0.6741 -1.4322
H -1.5818 2.1121 -1.3317
H -3.8363 1.9716 -0.3413
H -4.5016 -0.0384 0.9448
H -2.8913 -1.8944 1.2388
H -0.6276 -1.7413 0.2688

NC(=O)C[C@@H](F)OC(F)(F)F, C4H5F4NO2:

Rotational constants (GHz): 1.687, 0.718, 0.612

16
NC(=O)C[C@@H](F)OC(F)(F)F C4H5F4NO2
N 1.3969 1.3230 -1.8077
C 0.5955 0.2669 -1.5314
O -0.4177 0.0209 -2.1547
C 1.0622 -0.6353 -0.4054
C -0.0970 -0.9721 0.4928
F 0.2817 -1.9471 1.3731
O -0.4069 0.1935 1.2200
C -1.6727 0.2872 1.6894
F -2.5676 0.3220 0.7050
F -1.7590 1.4083 2.3784
F -1.9972 -0.7303 2.4807
H 2.1597 1.5733 -1.2101
H 1.1033 1.9643 -2.5219
H 1.8534 -0.1922 0.1969
H 1.4308 -1.5609 -0.8450
H -0.9654 -1.3217 -0.0602